Calculated isomers (isolated molecules, 298.15 K):

**C7H17N5O (±0.01 eV)**

isomer: enthalpy above the lowest of these (eV)
CN(C)[C@@H]1C[C@](NN)(C(N)=O)CN1: 0.000
CN(C)[C@@H]1C[C@@](NN)(C(N)=O)CN1: 0.056

**C6H10N2O3 (±0.009 eV)**

O=[N+]([O-])[C@@]12CCCN[C@@H]1CO2: 0.000
O=[N+]([O-])[C@@]12CCCN[C@H]1CO2: 0.579

**C8H11FO2 (±0.02 eV)**

O=C(O)C/C(=C/CF)C1CC1: 0.000
CC(=O)O/C=C\[C@@H]1C[C@H]1CF: 0.240
CC(=O)O/C(=C\CF)C1CC1: 0.291
COC(=O)[C@@H]1C[C@@H]1/C=C/CF: 0.294
COC(=O)/C=C(\CF)C1CC1: 0.361
COC(=O)/C(=C\CF)C1CC1: 0.402

**C10H12O4 (±0.03 eV)**

O=C(OCO)OCCc1ccccc1: 0.000
CCCC(=O)OC(=O)Cc1ccco1: 0.495
O=C(CCCO)C(=O)Cc1ccco1: 1.423
O=C(OCc1ccco1)OCC1CC1: 1.750
CO[C@H]1C[C@@H](OC(=O)c2ccco2)C1: 2.069
COOc1cccc(CC(=O)OC)c1: 3.158

**C14H22ClN5 (±0.013 eV)**

Clc1ncnc(NCN2CCCC[C@@H]3CCCC[C@H]32)n1: 0.000
Clc1ncnc(NCN2CCCC[C@@H]3CCCC[C@@H]32)n1: 0.051

**C17H18O (±0.03 eV)**

O[C@@H](c1ccccc1)[C@H]1CCCc2ccccc21: 0.000
C=C(C)c1cccc(Cc2ccc(OC)cc2)c1: 1.042
COc1ccc(-c2cccc(C3CCC3)c2)cc1: 1.306
COc1ccc(-c2ccc(C3CCC3)cc2)cc1: 1.310
COc1ccc(-c2cccc(CC3CC3)c2)cc1: 1.401
c1ccc(CCOc2cccc(C3CC3)c2)cc1: 1.415
OC/C(=C/c1ccc2ccccc2c1)C1CCC1: 1.433
c1ccc(Cc2cccc(OCC3CC3)c2)cc1: 1.451